Computed reaction enthalpies from bond strengths (isolated molecules, 298.15 K, bond dissociation enthalpies in kcal/mol, machine-learned potential, ±0.5 kcal/mol):

CON1CCN(C=O)CC1 + hydrogen chloride (Cl) -> CON1CCN(Cl)CC1 + formaldehyde (C=O)
Broken: N-C in CON1CCN(C=O)CC1 94.1, Cl-H in hydrogen chloride (Cl) 103.0
Formed: N-Cl in CON1CCN(Cl)CC1 57.9, C-H in formaldehyde (C=O) 88.1
ΔH = 197.1 - 146.0 = 51.1 kcal/mol

CON1CCN(CN)CC1 + hydrogen peroxide (OO) -> CON1CCN(O)CC1 + NCO
Broken: N-C in CON1CCN(CN)CC1 76.6, O-O in hydrogen peroxide (OO) 50.1
Formed: N-O in CON1CCN(O)CC1 62.7, C-O in NCO 92.4
ΔH = 126.7 - 155.1 = -28.4 kcal/mol

CON1CCN(Cl)CC1 + ammonia (N) -> NN1CCN(Cl)CC1 + methanol (CO)
Broken: N-O in CON1CCN(Cl)CC1 55.0, N-H in ammonia (N) 107.2
Formed: N-N in NN1CCN(Cl)CC1 64.5, O-H in methanol (CO) 104.7
ΔH = 162.2 - 169.2 = -7.0 kcal/mol

CON1CCN(OC)CC1 + hydrogen chloride (Cl) -> CON1CCN(OCCl)CC1 + hydrogen ([H][H])
Broken: C-H in CON1CCN(OC)CC1 96.6, Cl-H in hydrogen chloride (Cl) 103.0
Formed: C-Cl in CON1CCN(OCCl)CC1 80.4, H-H in hydrogen ([H][H]) 104.1
ΔH = 199.6 - 184.5 = 15.1 kcal/mol

CS(=O)(=O)N1CCN(C(F)(F)F)CC1 + hydrogen peroxide (OO) -> ON1CCN(C(F)(F)F)CC1 + CS(=O)(=O)O
Broken: N-S in CS(=O)(=O)N1CCN(C(F)(F)F)CC1 72.5, O-O in hydrogen peroxide (OO) 50.1
Formed: N-O in ON1CCN(C(F)(F)F)CC1 63.9, S-O in CS(=O)(=O)O 90.4
ΔH = 122.6 - 154.3 = -31.7 kcal/mol